Computed acidities (gas phase, 298.15 K, ±3 kJ/mol)

CC(=O)COS(=O)(=O)c1ccccc1:

ion formed: atom, deprotonation enthalpy (kJ/mol)
CC(=O)[CH-]OS(=O)(=O)c1ccccc1: C, 1451
[CH2-]C(=O)COS(=O)(=O)c1ccccc1: C, 1467

CC(=O)NCOS(=O)(=O)c1ccccc1:

CC(=O)[N-]COS(=O)(=O)c1ccccc1: N, 1433

CC(=O)OCOS(=O)(=O)c1ccccc1:

[CH2-]C(=O)OCOS(=O)(=O)c1ccccc1: C, 1485

COC(=O)COS(=O)(=O)c1ccccc1:

COC(=O)[CH-]OS(=O)(=O)c1ccccc1: C, 1481

COS(=O)(=O)c1cccc(-c2ccc(N)cc2)c1:

COS(=O)(=O)c1cccc(-c2ccc([NH-])cc2)c1: N, 1471